Geometry, computed (gas phase, Å, at the energy minimum):

**CC(C)(C)[C@]12CCCC[C@]1(Cl)COCC2, C13H23ClO**

Rotational constants (GHz): 0.688, 0.628, 0.456

38
CC(C)(C)[C@]12CCCC[C@]1(Cl)COCC2 C13H23ClO
C -0.237 0.494 0.199
H 2.337 -1.940 0.782
H -0.487 -2.105 -1.093
C -2.305 -1.720 0.009
H 0.727 -0.594 2.703
C -1.342 -1.436 -1.144
H 3.302 0.093 0.366
H 1.480 -1.855 -0.741
H 2.445 1.604 0.124
H -2.172 0.838 1.036
H 1.239 1.074 2.428
C 0.087 0.287 -2.315
H -1.005 2.501 0.353
H 0.836 -0.508 -2.356
H -1.837 -1.626 -2.097
H -0.987 -1.879 1.722
H -2.586 -1.296 2.095
H -0.487 0.258 -3.244
C 1.390 0.040 2.116
C -0.839 0.004 -1.148
C 2.401 0.533 -0.064
C -1.783 -1.229 1.359
C -0.067 2.027 0.068
H 1.069 3.257 -1.321
H 0.681 2.370 0.780
H -0.957 0.564 2.250
Cl -2.365 0.995 -1.507
H -3.253 -1.223 -0.201
C -1.308 0.219 1.280
H 0.619 -2.281 0.742
H -0.598 2.960 -1.815
H 2.414 -0.233 2.369
O 0.804 1.500 -2.215
C 1.189 -0.146 0.602
C 1.392 -1.645 0.324
C 0.281 2.506 -1.356
H -2.511 -2.791 0.047
H 2.432 0.385 -1.137

**C=C(/C=C/CC(=O)O)c1ccncc1, C11H11NO2**

Rotational constants (GHz): 1.211, 0.353, 0.291

25
C=C(/C=C/CC(=O)O)c1ccncc1 C11H11NO2
C 3.051 0.471 1.807
C -1.121 2.270 -1.701
H -0.074 -1.753 1.867
N -1.648 1.950 -2.887
H -0.803 3.298 -1.585
H 3.154 -1.361 0.781
H -3.320 -1.536 0.120
O 4.179 0.254 2.513
C -1.391 0.056 -0.818
C -1.294 -0.940 0.275
C -1.940 -0.285 -2.052
O 2.639 1.573 1.560
H 1.220 0.026 -0.258
C 1.150 -0.604 0.620
C -0.027 -1.123 0.985
H -0.529 1.703 0.280
C -0.967 1.375 -0.651
C -2.370 -1.667 0.619
H 4.527 1.124 2.744
H -2.315 -2.395 1.417
C -2.046 0.685 -3.041
H -2.269 -1.297 -2.243
C 2.413 -0.827 1.382
H -2.466 0.434 -4.006
H 2.245 -1.431 2.273

**C=C(/C=C\CC(=O)O)c1ccncc1, C11H11NO2**

Rotational constants (GHz): 0.855, 0.663, 0.435

25
C=C(/C=C\CC(=O)O)c1ccncc1 C11H11NO2
H -2.519 -1.415 -1.400
O -1.339 2.797 -0.541
C -1.358 0.256 -1.783
C 1.469 -1.323 0.976
H -1.291 0.607 1.185
H 0.720 0.565 -1.252
H 0.192 1.743 2.802
N 1.789 0.473 2.543
C -0.296 0.225 1.368
H -1.401 -3.542 -0.861
C -0.112 1.081 -1.727
H 3.242 -0.916 2.116
H -2.144 0.646 -2.416
C 0.541 0.866 2.271
H 0.218 1.324 -2.740
C 0.169 -0.905 0.696
H -0.143 -3.548 0.496
H 0.643 3.912 -0.492
C -0.309 2.394 -1.012
C -0.746 -2.987 -0.204
C -0.701 -1.646 -0.249
C -1.583 -0.916 -1.176
O 0.841 3.094 -0.964
C 2.227 -0.609 1.895
H 1.893 -2.179 0.470

**C=C(C)/C=C/C(=O)Cc1ccc(F)cc1, C13H13FO**

Rotational constants (GHz): 0.821, 0.338, 0.274

28
C=C(C)/C=C/C(=O)Cc1ccc(F)cc1 C13H13FO
H -1.246 2.237 -1.963
C -0.793 1.767 0.083
C 1.597 -2.254 -0.647
H -2.878 1.262 0.145
H -0.875 -1.988 -1.827
C -0.662 1.510 -1.400
H 3.143 -1.144 0.272
H 0.381 1.603 -1.699
H -3.108 1.696 2.585
C 0.298 2.190 0.838
H 1.256 2.337 0.357
F -1.183 2.480 4.114
H 0.113 -3.799 -0.565
C -0.402 -1.065 -1.517
C -2.162 1.829 2.081
H 1.242 -0.123 -0.608
H 0.884 -3.626 -2.134
C 0.805 -1.063 -0.926
C 2.778 -2.119 -0.022
C -1.055 2.248 2.797
C -2.023 1.591 0.720
H 1.765 -4.382 -0.801
H 1.017 2.766 2.797
H 3.394 -2.976 0.210
C 1.063 -3.593 -1.058
O -2.320 0.038 -2.258
C -1.207 0.143 -1.774
C 0.178 2.436 2.202

**C=C(C)/C=C\C(=O)Cc1ccc(F)cc1, C13H13FO**

Rotational constants (GHz): 0.862, 0.401, 0.335

28
C=C(C)/C=C\C(=O)Cc1ccc(F)cc1 C13H13FO
C 2.104 0.166 -2.497
C -0.208 -0.394 -2.377
H 0.014 3.267 2.952
C 2.404 -0.702 -1.464
H 0.626 1.025 -3.778
C -0.709 1.891 0.745
C -1.017 -1.079 1.723
H -0.132 1.322 0.014
F 3.099 0.867 -3.064
C -0.466 1.376 2.132
H 0.110 1.833 4.116
C 0.815 0.336 -2.969
H -1.868 -2.246 -1.366
C -0.567 -0.047 2.457
O -2.608 -0.336 0.119
H -0.170 -0.300 3.434
H -0.891 -2.075 2.135
C -0.091 2.205 3.121
H -1.757 1.803 0.467
H 3.424 -0.804 -1.127
C -1.084 -1.999 -0.652
H -0.724 -2.912 -0.178
H 1.583 -2.104 -0.072
C 1.366 -1.425 -0.885
C 0.055 -1.283 -1.334
H -1.226 -0.265 -2.720
C -1.670 -1.057 0.389
H -0.409 2.934 0.681

**COC(=O)CNC(=O)COC(C)=O, C7H11NO5**

Rotational constants (GHz): 1.425, 0.333, 0.272

24
COC(=O)CNC(=O)COC(C)=O C7H11NO5
H 1.534 1.695 -1.510
H 1.664 2.186 0.162
C -3.104 -2.314 1.046
O 3.648 0.625 -0.473
H -2.808 -2.209 2.089
O 2.097 -0.877 0.148
O -2.195 -0.284 0.290
C 4.648 -0.379 -0.250
H -2.897 1.035 -1.153
H 4.452 -1.247 -0.872
C 1.420 1.342 -0.485
C -2.337 1.044 -0.220
C -3.356 -0.952 0.475
H -0.026 -0.088 0.081
C -0.974 1.649 -0.472
H 4.652 -0.678 0.794
N 0.089 0.858 -0.244
O -4.430 -0.479 0.219
O -0.884 2.798 -0.870
H 5.589 0.085 -0.521
H -4.013 -2.902 0.986
H -2.292 -2.804 0.517
C 2.399 0.227 -0.229
H -2.874 1.669 0.491